**Reaction enthalpies from bond strengths (calculated, isolated molecules, 298.15 K, bond dissociation enthalpies in kJ/mol, from a machine-learned potential, ±2 kJ/mol)**

CS(=O)(=O)c1cc(F)nc(C=O)c1 + water, O -> CS(=O)(=O)O + O=Cc1cccc(F)n1; broken S-C in CS(=O)(=O)c1cc(F)nc(C=O)c1 330, O-H in water, O 496; formed S-O in CS(=O)(=O)O 378, C-H in O=Cc1cccc(F)n1 473; ΔH 826 - 851 = -25 kJ/mol